**Bond strengths (computed, isolated molecules, 298.15 K, some bonds left out, ±1.9 kJ/mol)**

**C=CCNC=CN**

| bond | radicals formed | bond dissociation enthalpy (kJ/mol) |
| --- | --- | --- |
| C-N | [CH2]C=C + [NH]C=CN | 185 |
| N-H | C=CC[N]C=CN + [H] | 311 |
| N-H | C=CCNC=C[NH] + [H] | 315 |
| C-H | C=C[CH]NC=CN + [H] | 319 |
| C-C | [CH]=C + [CH2]NC=CN | 384 |
| C-N | C=CC[NH] + [CH]=CN | 411 |
| C-N | [CH]=CNCC=C + [NH2] | 418 |
| C-H | C=CCN[C]=CN + [H] | 443 |
| C-H | C=CCNC=[C]N + [H] | 446 |
| C-H | C=[C]CNC=CN + [H] | 450 |
| C-H | [CH]=CCNC=CN + [H] | 465 |

**COC1(C)CCS1**

| bond | radicals formed | bond dissociation enthalpy (kJ/mol) |
| --- | --- | --- |
| C-O | C[O] + C[C]1CCS1 | 350 |
| C-C | CO[C]1CCS1 + [CH3] | 354 |
| C-H | COC1(C)C[CH]S1 + [H] | 392 |
| C-H | [CH2]OC1(C)CCS1 + [H] | 402 |
| C-H | COC1(C)[CH]CS1 + [H] | 415 |
| C-H | [CH2]C1(OC)CCS1 + [H] | 421 |

**Fc1nn[nH]c1S**

| bond | radicals formed | bond dissociation enthalpy (kJ/mol) |
| --- | --- | --- |
| S-H | Fc1nn[nH]c1[S] + [H] | 317 |
| N-H | FC1=C(S)[N]N=N1 + [H] | 400 |
| C-S | Fc1[c][nH]nn1 + [SH] | 404 |
| C-F | [F] + Sc1[c]nn[nH]1 | 541 |

**C#CCC(CCC)N=O**

| bond | radicals formed | bond dissociation enthalpy (kJ/mol) |
| --- | --- | --- |
| C-N | C#CC[CH]CCC + [N]=O | 171 |
| C-C | C#C[CH2] + CCC[CH]N=O | 201 |
| C-C | C#CC[CH]N=O + [CH2]CC | 253 |
| C-H | C#CC[C](CCC)N=O + [H] | 286 |
| C-C | C#CCC([CH2])N=O + [CH2]C | 366 |
| C-H | C#C[CH]C(CCC)N=O + [H] | 373 |
| C-C | C#CCC(C[CH2])N=O + [CH3] | 375 |
| C-H | C#CCC(C[CH]C)N=O + [H] | 414 |
| C-H | C#CCC(CC[CH2])N=O + [H] | 425 |
| C-C | [C]#C + [CH2]C(CCC)N=O | 513 |
| C-H | [C]#CCC(CCC)N=O + [H] | 558 |

**O=CC(=O)O**

| bond | radicals formed | bond dissociation enthalpy (kJ/mol) |
| --- | --- | --- |
| C-C | [CH]=O + O=[C]O | 329 |
| C-H | O=[C]C(=O)O + [H] | 382 |
| C-O | O=[C]C=O + [OH] | 444 |

**CSc1csc(S)n1**

| bond | radicals formed | bond dissociation enthalpy (kJ/mol) |
| --- | --- | --- |
| C-S | [CH3] + [S]c1csc(S)n1 | 279 |
| S-H | CSc1csc([S])n1 + [H] | 320 |
| C-S | CSc1cs[c]n1 + [SH] | 362 |
| C-S | C[S] + Sc1n[c]cs1 | 370 |
| C-H | [CH2]Sc1csc(S)n1 + [H] | 397 |
| C-H | CSc1[c]sc(S)n1 + [H] | 490 |

**CCC(=O)OCC1CC1**

| bond | radicals formed | bond dissociation enthalpy (kJ/mol) |
| --- | --- | --- |
| C-C | [CH3] + [CH2]C(=O)OCC1CC1 | 362 |
| C-O | CCC([O])=O + [CH2]C1CC1 | 364 |
| C-C | [CH2]C + O=[C]OCC1CC1 | 389 |
| C-H | C[CH]C(=O)OCC1CC1 + [H] | 392 |
| C-H | CCC(=O)O[CH]C1CC1 + [H] | 406 |
| C-C | [CH2]OC(=O)CC + [CH]1CC1 | 413 |
| C-O | CC[C]=O + [O]CC1CC1 | 417 |
| C-H | [CH2]CC(=O)OCC1CC1 + [H] | 426 |
| C-H | CCC(=O)OC[C]1CC1 + [H] | 449 |
| C-H | CCC(=O)OCC1[CH]C1 + [H] | 456 |

**O=CC1(O)COC(F)O1**

| bond | radicals formed | bond dissociation enthalpy (kJ/mol) |
| --- | --- | --- |
| C-C | [CH]=O + O[C]1COC(F)O1 | 342 |
| C-O | O=C[C]1COC(F)O1 + [OH] | 367 |
| C-H | O=[C]C1(O)COC(F)O1 + [H] | 389 |
| C-H | O=CC1(O)[CH]OC(F)O1 + [H] | 406 |
| C-H | O=CC1(O)CO[C](F)O1 + [H] | 431 |
| O-H | [O]C1(C=O)COC(F)O1 + [H] | 444 |
| C-F | O=CC1(O)CO[CH]O1 + [F] | 511 |